## Electron affinities of radicals, computed (gas phase, 298.15 K, from a machine-learned potential, ±2 kJ/mol)

{"radical": "CC(=O)c1ccccc1C[NH]", "anion": "CC(=O)c1ccccc1C[NH-]", "electron_affinity_kj_per_mol": 129.3}
{"radical": "CCC1C[C](F)C(=O)O1", "anion": "CCC1C[C-](F)C(=O)O1", "electron_affinity_kj_per_mol": 164.7}
{"radical": "C=CC[N]c1cccc(C(=O)OC)c1", "anion": "C=CC[N-]c1cccc(C(=O)OC)c1", "electron_affinity_kj_per_mol": 195.1}
{"radical": "C=C[CH]S(=O)(=O)NCCN", "anion": "C=C[CH-]S(=O)(=O)NCCN", "electron_affinity_kj_per_mol": 198.2}
{"radical": "[CH2]C(=O)c1ccccc1CN", "anion": "[CH2-]C(=O)c1ccccc1CN", "electron_affinity_kj_per_mol": 223.6}
{"radical": "[NH]C(=O)C12CSCCC1CCS2", "anion": "[NH-]C(=O)C12CSCCC1CCS2", "electron_affinity_kj_per_mol": 297.0}
{"radical": "C=CCS(=O)(=O)[N]CCN", "anion": "C=CCS(=O)(=O)[N-]CCN", "electron_affinity_kj_per_mol": 302.0}
{"radical": "[O]C(=O)c1cccc(C=O)c1", "anion": "O=Cc1cccc(C(=O)[O-])c1", "electron_affinity_kj_per_mol": 381.1}